**Computed acidities (gas phase, 298.15 K, ±0.5 kcal/mol)**

**CC(C)CC=CS(C)(=O)=O**

ion formed                atom  deprotonation enthalpy (kcal/mol)
[CH2-]S(=O)(=O)C=CCC(C)C  C     366.1

**[C-]#[N+]CC(C)=O**

ion formed             atom  deprotonation enthalpy (kcal/mol)
[C-]#[N+][CH-]C(C)=O   C     344.2
[C-]#[N+]CC([CH2-])=O  C     353.6

**C=CC(CC(=O)O)OCC=Cc1ccco1**

ion formed                     atom  deprotonation enthalpy (kcal/mol)
C=CC(CC(=O)[O-])OCC=Cc1ccco1   O     340.3
C=CC([CH-]C(=O)O)OCC=Cc1ccco1  C     356.4

**O=C(Cl)C1CO1**

ion formed       atom  deprotonation enthalpy (kcal/mol)
O=C(Cl)[C-]1CO1  C     360.9

**C#CCC=NC(=O)CCF**

ion formed           atom  deprotonation enthalpy (kcal/mol)
C#CCC=NC(=O)[CH-]CF  C     350.0
[C-]#CCC=NC(=O)CCF   C     366.1

**NC(C=O)C(=O)OCC(F)(F)F**

ion formed                  atom  deprotonation enthalpy (kcal/mol)
N[C-](C=O)C(=O)OCC(F)(F)F   C     330.2
[NH-]C(C=O)C(=O)OCC(F)(F)F  N     369.3

**N#Cc1ccc(C2CN2)cc1**

ion formed             atom  deprotonation enthalpy (kcal/mol)
N#Cc1ccc(C2C[N-]2)cc1  N     368.5

**CC(N)C(=O)NCN(C)C**

ion formed             atom  deprotonation enthalpy (kcal/mol)
CC(N)C(=O)[N-]CN(C)C   N     355.7
C[C-](N)C(=O)NCN(C)C   C     375.8
CC([NH-])C(=O)NCN(C)C  N     377.2